# Computed tautomers (gas phase, 298.15 K, ±2 kJ/mol)

tautomer A	tautomer B	ΔH (A to B) (kJ/mol)	ΔG (A to B) (kJ/mol)
Clc1ccc(-c2ccn[nH]2)cc1	Clc1ccc(-c2cc[nH]n2)cc1	-5.4	-4.8